Conformers, calculated (gas phase, atoms numbered as in the SMILES, hydrogens last, ±0.1 kcal/mol)

CN[C@]1(OC(=O)C2CNC2)O[C@@H](CN)[C@H](NO)[C@]1(NN)C(=O)O:

conformer	shape	energy above the lowest (kcal/mol)
1	C1-N2-C3-O4 64°; N2-C3-O4-C5 44°; C3-O4-C5-O6 -1°; O4-C5-C7-C8 150°; O11-C12-C13-N14 -167°; hydrogen bond N2-H···O6 2.10 Å; hydrogen bond N14-H···O17 2.23 Å	0.00
2	C1-N2-C3-O4 66°; N2-C3-O4-C5 48°; C3-O4-C5-O6 -7°; O4-C5-C7-C8 -60°; O11-C12-C13-N14 65°; hydrogen bond N2-H···O6 2.10 Å; hydrogen bond N19-H···O6 2.29 Å	0.62
3	C1-N2-C3-O4 78°; N2-C3-O4-C5 -83°; C3-O4-C5-O6 8°; O4-C5-C7-C8 57°; O11-C12-C13-N14 -55°; hydrogen bond N16-H···O22 2.15 Å	4.84
4	C1-N2-C3-O4 180°; N2-C3-O4-C5 -63°; C3-O4-C5-O6 5°; O4-C5-C7-C8 42°; O11-C12-C13-N14 -55°; hydrogen bond N2-H···O6 2.08 Å	5.20
5	C1-N2-C3-O4 61°; N2-C3-O4-C5 -171°; C3-O4-C5-O6 -10°; O4-C5-C7-C8 72°; O11-C12-C13-N14 -70°; hydrogen bond N2-H···O22 2.14 Å; hydrogen bond N16-H···O22 2.25 Å; hydrogen bond N19-H···O6 2.29 Å	6.57

CN[C@]1(OC(F)(F)F)[C@H](Br)[C@](F)(OC)[C@]1(CN)[N+](=O)[O-]:

conformer	shape	energy above the lowest (kcal/mol)
1	C1-N2-C3-O4 -28°; N2-C3-O4-C5 -81°; C3-O4-C5-F6 44°; C9-C11-O13-C14 160°; C11-C15-C16-N17 -75°	0.00
2	C1-N2-C3-O4 -27°; N2-C3-O4-C5 -80°; C3-O4-C5-F6 41°; C9-C11-O13-C14 157°; C11-C15-C16-N17 49°	1.74
3	C1-N2-C3-O4 -63°; N2-C3-O4-C5 -79°; C3-O4-C5-F6 -97°; C9-C11-O13-C14 71°; C11-C15-C16-N17 -59°; hydrogen bond N17-H···O20 2.29 Å	2.26
4	C1-N2-C3-O4 -43°; N2-C3-O4-C5 -76°; C3-O4-C5-F6 149°; C9-C11-O13-C14 70°; C11-C15-C16-N17 -70°	3.54
5	C1-N2-C3-O4 -40°; N2-C3-O4-C5 -76°; C3-O4-C5-F6 -92°; C9-C11-O13-C14 67°; C11-C15-C16-N17 -67°	4.42

CN[C@]1(OC(F)(F)F)[C@@H](Br)[C@](F)(OC)[C@]1(CN)[N+](=O)[O-]:

conformer	shape	energy above the lowest (kcal/mol)
1	C1-N2-C3-O4 122°; N2-C3-O4-C5 -21°; C3-O4-C5-F6 75°; C9-C11-O13-C14 61°; C11-C15-C16-N17 168°	0.00
2	C1-N2-C3-O4 116°; N2-C3-O4-C5 -42°; C3-O4-C5-F6 83°; C9-C11-O13-C14 75°; C11-C15-C16-N17 -179°; hydrogen bond N2-H···O19 1.95 Å	0.60
3	C1-N2-C3-O4 75°; N2-C3-O4-C5 33°; C3-O4-C5-F6 42°; C9-C11-O13-C14 58°; C11-C15-C16-N17 -66°	0.93
4	C1-N2-C3-O4 89°; N2-C3-O4-C5 -14°; C3-O4-C5-F6 -179°; C9-C11-O13-C14 57°; C11-C15-C16-N17 -68°	1.81
5	C1-N2-C3-O4 -75°; N2-C3-O4-C5 -35°; C3-O4-C5-F6 -40°; C9-C11-O13-C14 60°; C11-C15-C16-N17 -61°	1.91

CN[C@]1(OC(F)(F)F)[C@H](C(C)=O)CNC[C@@H](NN)[C@@H]1F:

conformer	shape	energy above the lowest (kcal/mol)
1	C1-N2-C3-O4 -76°; N2-C3-O4-C5 90°; C3-O4-C5-F6 -56°; C3-C9-C10-C11 123°; C15-C16-N17-N18 66°; hydrogen bond N2-H···O12 2.02 Å	0.00
2	C1-N2-C3-O4 -48°; N2-C3-O4-C5 -171°; C3-O4-C5-F6 -41°; C3-C9-C10-C11 -21°; C15-C16-N17-N18 65°	1.23
3	C1-N2-C3-O4 49°; N2-C3-O4-C5 56°; C3-O4-C5-F6 90°; C3-C9-C10-C11 71°; C15-C16-N17-N18 -159°	1.30
4	C1-N2-C3-O4 -62°; N2-C3-O4-C5 168°; C3-O4-C5-F6 33°; C3-C9-C10-C11 -97°; C15-C16-N17-N18 72°	1.96
5	C1-N2-C3-O4 58°; N2-C3-O4-C5 166°; C3-O4-C5-F6 165°; C3-C9-C10-C11 150°; C15-C16-N17-N18 -77°	2.07